**Deprotonation enthalpies of OC(CF)C1CCC1 (calculated, isolated molecules, 298.15 K, from a machine-learned potential, ±0.5 kcal/mol)**

ion formed,atom,deprotonation enthalpy (kcal/mol)
[O-]C(CF)C1CCC1,O,366.2